Calculated bond dissociation enthalpies (gas phase, 298.15 K, ±2 kJ/mol)

COC(=O)CN(C=O)CCC(=O)O:

bond: radicals formed | bond dissociation enthalpy (kJ/mol)
- O-H: COC(=O)CN(C=O)CCC([O])=O + [H] | 463
- C-O: COC(=O)CN(C=O)CC[C]=O + [OH] | 462
- C-O: C[O] + O=[C]CN(C=O)CCC(=O)O | 424
- C-H: [CH2]OC(=O)CN(C=O)CCC(=O)O + [H] | 418
- C-N: COC(=O)C[N]CCC(=O)O + [CH]=O | 408
- C-H: COC(=O)CN(C=O)C[CH]C(=O)O + [H] | 406
- C-H: COC(=O)CN([CH]CC(=O)O)C=O + [H] | 404
- C-N: COC(=O)C[N]C=O + [CH2]CC(=O)O | 402
- C-H: COC(=O)CN([C]=O)CCC(=O)O + [H] | 396
- C-C: [CH2]CN(C=O)CC(=O)OC + O=[C]O | 395
- C-N: [CH2]C(=O)OC + O=C[N]CCC(=O)O | 379
- C-H: COC(=O)[CH]N(C=O)CCC(=O)O + [H] | 375
- C-O: [CH3] + [O]C(=O)CN(C=O)CCC(=O)O | 374
- C-C: CO[C]=O + [CH2]N(C=O)CCC(=O)O | 363
- C-C: [CH2]N(C=O)CC(=O)OC + [CH2]C(=O)O | 343

COC(=O)CN(C=O)Cc1ccc(N)cc1:

- C-H: COC(=O)CN(C=O)Cc1c[c]c(N)cc1 + [H] | 474
- C-H: COC(=O)CN(C=O)Cc1[c]cc(N)cc1 + [H] | 472
- C-N: COC(=O)CN(C=O)Cc1cc[c]cc1 + [NH2] | 438
- C-O: C[O] + Nc1ccc(CN(C=O)C[C]=O)cc1 | 420
- C-H: [CH2]OC(=O)CN(C=O)Cc1ccc(N)cc1 + [H] | 417
- C-C: [CH2]N(C=O)CC(=O)OC + Nc1cc[c]cc1 | 415
- C-N: COC(=O)C[N]Cc1ccc(N)cc1 + [CH]=O | 408
- C-H: COC(=O)CN([C]=O)Cc1ccc(N)cc1 + [H] | 397
- N-H: COC(=O)CN(C=O)Cc1ccc([NH])cc1 + [H] | 382
- C-H: COC(=O)[CH]N(C=O)Cc1ccc(N)cc1 + [H] | 376
- C-N: [CH2]C(=O)OC + Nc1ccc(C[N]C=O)cc1 | 376
- C-O: [CH3] + Nc1ccc(CN(C=O)CC([O])=O)cc1 | 371
- C-C: CO[C]=O + [CH2]N(C=O)Cc1ccc(N)cc1 | 362
- C-H: COC(=O)CN([CH]c1ccc(N)cc1)C=O + [H] | 362
- C-N: COC(=O)C[N]C=O + [CH2]c1ccc(N)cc1 | 346